Computed geometry (gas phase, Å, at the energy minimum):

FC(F)(F)OCC=C=CS, C5H5F3OS

15
FC(F)(F)OCC=C=CS
F 1.050 -2.741 1.878
C 1.725 -1.810 1.192
F 2.787 -2.380 0.657
F 2.137 -0.905 2.088
O 0.996 -1.266 0.212
C -0.181 -0.560 0.655
C -0.966 -0.213 -0.568
C -1.286 1.019 -0.871
C -1.587 2.253 -1.170
S -0.623 3.340 -2.168
H 0.113 0.336 1.197
H -0.754 -1.216 1.312
H -1.278 -1.035 -1.201
H -2.500 2.705 -0.804
H 0.367 2.473 -2.408

Rotational constants (GHz): 2.827, 0.366, 0.349

O=C(CC(F)F)O/N=C/Br, C4H4BrF2NO2

14
O=C(CC(F)F)O/N=C/Br
O 0.447 -1.120 1.171
C 0.007 -0.338 0.387
C -0.347 1.098 0.676
C 0.485 1.635 1.811
F 0.012 2.857 2.167
F 1.764 1.805 1.393
O -0.287 -0.604 -0.923
N -0.099 -1.976 -1.239
C -0.264 -2.105 -2.489
Br -0.115 -3.806 -3.229
H -0.210 1.723 -0.203
H -1.399 1.133 0.960
H 0.496 0.994 2.689
H -0.490 -1.296 -3.173

Rotational constants (GHz): 4.525, 0.229, 0.227

CN[C@H]1CCC[C@H]2CC[C@@H](C)CCC[C@@]21CC1CCCCC1, C21H39N

61
CN[C@H]1CCC[C@H]2CC[C@@H](C)CCC[C@@]21CC1CCCCC1
C 0.206 3.769 -1.695
N 0.237 2.321 -1.548
C -0.880 1.797 -0.763
C -2.165 1.727 -1.590
C -3.365 1.332 -0.746
C -3.074 0.055 0.023
C -1.797 0.164 0.863
C -1.685 -1.065 1.786
C -1.526 -0.738 3.274
C -0.469 0.295 3.656
C -0.538 0.555 5.158
C 0.959 -0.085 3.273
C 1.257 -0.314 1.787
C 0.708 0.767 0.837
C -0.542 0.466 -0.020
C -0.311 -0.725 -0.998
C 1.103 -1.200 -1.374
C 1.822 -0.308 -2.386
C 3.178 -0.878 -2.791
C 3.050 -2.291 -3.346
C 2.349 -3.196 -2.341
C 0.997 -2.622 -1.933
H 1.015 4.081 -2.354
H -0.734 4.167 -2.096
H 0.375 4.227 -0.721
H 0.222 1.895 -2.466
H -1.049 2.530 0.036
H -2.033 1.008 -2.404
H -2.335 2.698 -2.059
H -3.580 2.135 -0.034
H -4.253 1.216 -1.370
H -3.907 -0.177 0.690
H -2.988 -0.789 -0.669
H -1.932 1.047 1.500
H -2.597 -1.658 1.685
H -0.886 -1.726 1.460
H -1.321 -1.665 3.821
H -2.488 -0.373 3.647
H -0.713 1.235 3.154
H 0.172 1.326 5.459
H -0.300 -0.354 5.715
H -1.535 0.877 5.457
H 1.613 0.717 3.628
H 1.245 -0.980 3.836
H 0.923 -1.304 1.488
H 2.344 -0.340 1.684
H 1.490 1.062 0.141
H 0.496 1.669 1.421
H -0.819 -1.597 -0.578
H -0.840 -0.532 -1.937
H 1.728 -1.250 -0.479
H 1.944 0.695 -1.982
H 1.190 -0.221 -3.281
H 3.653 -0.223 -3.523
H 3.833 -0.895 -1.914
H 2.465 -2.260 -4.271
H 4.031 -2.693 -3.603
H 2.978 -3.298 -1.451
H 2.221 -4.198 -2.755
H 0.523 -3.271 -1.192
H 0.332 -2.606 -2.806

Rotational constants (GHz): 0.333, 0.203, 0.166